Reaction enthalpies from bond strengths, computed (isolated molecules, 298.15 K, bond dissociation enthalpies in kcal/mol, from a machine-learned potential, ±0.6 kcal/mol):

CC(=O)OC(S)NC(=O)c1ccccc1 + chlorine (ClCl) → CC(=O)OC(S)(Cl)NC(=O)c1ccccc1 + hydrogen chloride (Cl): ΔH -22.8 kcal/mol
  broken: C-H in CC(=O)OC(S)NC(=O)c1ccccc1 96.8, Cl-Cl in chlorine (ClCl) 57.8
  formed: C-Cl in CC(=O)OC(S)(Cl)NC(=O)c1ccccc1 74.4, H-Cl in hydrogen chloride (Cl) 103.0

Cc1ccc(O)nc1 + ammonia (N) → NCc1ccc(O)nc1 + hydrogen ([H][H]): ΔH 19.8 kcal/mol
  broken: C-H in Cc1ccc(O)nc1 89.8, N-H in ammonia (N) 107.2
  formed: C-N in NCc1ccc(O)nc1 73.1, H-H in hydrogen ([H][H]) 104.1